**Geometry, computed (gas phase, Å, at the energy minimum)**

21
C8H10N2S
C -1.698 -1.248 -0.273
H 0.815 2.371 -1.517
H 0.364 -0.026 -1.688
H -0.621 2.139 -2.252
C 1.531 0.731 2.616
C 0.667 0.501 0.313
C -1.039 -2.211 -1.158
N -0.497 -2.943 -1.870
H 1.746 1.080 3.611
C -1.564 0.186 -0.784
H -2.747 -1.524 -0.186
C 2.057 -0.352 1.972
H -2.078 0.281 -1.743
H 1.837 -1.273 -0.037
H -2.054 0.856 -0.077
C -0.113 0.638 -0.957
N -0.130 2.039 -1.372
H -1.246 -1.339 0.715
S 0.438 1.598 1.621
H 2.776 -1.020 2.418
C 1.557 -0.483 0.646
SMILES: N#CCC[C@@H](N)c1cccs1